Bond strengths, computed (isolated molecules, 298.15 K, machine-learned potential, ±0.6 kcal/mol)

OCC(CS)c1ccc(C(F)(F)F)cc1:

bond	radicals formed	bond dissociation enthalpy (kcal/mol)
C-O	hydroxyl radical, [OH] + [CH2]C(CS)c1ccc(C(F)(F)F)cc1	94.4
C-C	[CH2]O + FC(F)(F)c1ccc([CH]CS)cc1	74.1
C-C	OC[CH]c1ccc(C(F)(F)F)cc1 + [CH2]S	72.5
C-S	[CH2]C(CO)c1ccc(C(F)(F)F)cc1 + sulfanyl radical, [SH]	74.6
C-C	OC[CH]CS + FC(F)(F)c1cc[c]cc1	101.0
C-C	OCC(CS)c1cc[c]cc1 + F[C](F)F	110.5
C-F	OCC(CS)c1ccc([C](F)F)cc1 + fluorine atom, [F]	119.5
O-H	[O]CC(CS)c1ccc(C(F)(F)F)cc1 + hydrogen atom, [H]	105.5
C-H	O[CH]C(CS)c1ccc(C(F)(F)F)cc1 + hydrogen atom, [H]	94.4
C-H	OC[C](CS)c1ccc(C(F)(F)F)cc1 + hydrogen atom, [H]	86.9
C-H	OCC([CH]S)c1ccc(C(F)(F)F)cc1 + hydrogen atom, [H]	93.9
S-H	OCC(C[S])c1ccc(C(F)(F)F)cc1 + hydrogen atom, [H]	87.6
C-H	OCC(CS)c1[c]cc(C(F)(F)F)cc1 + hydrogen atom, [H]	112.8
C-H	OCC(CS)c1c[c]c(C(F)(F)F)cc1 + hydrogen atom, [H]	114.3

OCC(CS)c1cccs1:

bond	radicals formed	bond dissociation enthalpy (kcal/mol)
C-O	hydroxyl radical, [OH] + [CH2]C(CS)c1cccs1	94.8
C-C	[CH2]O + SC[CH]c1cccs1	71.6
C-C	OC[CH]c1cccs1 + [CH2]S	69.8
C-S	[CH2]C(CO)c1cccs1 + sulfanyl radical, [SH]	74.7
C-C	OC[CH]CS + [c]1cccs1	106.4
O-H	[O]CC(CS)c1cccs1 + hydrogen atom, [H]	105.5
C-H	O[CH]C(CS)c1cccs1 + hydrogen atom, [H]	94.5
C-H	OC[C](CS)c1cccs1 + hydrogen atom, [H]	83.5
C-H	OCC([CH]S)c1cccs1 + hydrogen atom, [H]	94.0
S-H	OCC(C[S])c1cccs1 + hydrogen atom, [H]	87.2
C-H	OCC(CS)c1[c]ccs1 + hydrogen atom, [H]	115.7
C-H	OCC(CS)c1c[c]cs1 + hydrogen atom, [H]	115.8
C-H	OCC(CS)c1cc[c]s1 + hydrogen atom, [H]	117.8